## Proton affinities, calculated (gas phase, 298.15 K, ±0.5 kcal/mol)

### N#CC=C(C1CC1)C(F)(F)F

ion formed	atom	proton affinity (kcal/mol)
[NH+]#CC=C(C1CC1)C(F)(F)F	N	190.4

### COC(=O)C(N)C(=O)NCC(C)=O

ion formed	atom	proton affinity (kcal/mol)
COC(=O)C([NH3+])C(=O)NCC(C)=O	N	227.0
COC(=O)C(N)C(=[OH+])NCC(C)=O	O	223.0

### BrC1=NCCO1

ion formed	atom	proton affinity (kcal/mol)
BrC1=[NH+]CCO1	N	215.9
BrC1=NCC[OH+]1	O	173.9